Distorted molecules: computed positions (Å) and forces (eV/Å, ±0.009); atoms in the order of the SMILES, hydrogens last

## C[C@@H]1N[C@@H]1C

Energy above the relaxed shape: 2.84 eV

atom x y z Fx Fy Fz
C1 -0.78 0.31 1.43 5.46 6.31 1.45
C2 0.08 0.96 0.26 -3.55 -5.23 1.20
N3 -0.58 0.69 -1.10 -5.36 6.38 -0.58
C4 0.50 0.02 -0.80 7.89 -1.20 -0.68
C5 0.52 -1.50 -0.90 -1.70 3.16 11.60
H6 -1.32 -0.47 1.16 -2.54 -3.45 -1.03
H7 -0.04 0.18 2.26 -0.57 -1.00 -0.66
H8 -1.27 1.17 1.87 -1.21 -0.30 -0.24
H9 0.49 1.89 0.48 0.95 1.18 -0.16
H10 -0.40 1.68 -1.48 -0.33 -2.31 -0.49
H11 1.40 0.44 -1.28 0.07 -0.59 0.07
H12 -0.57 -1.71 -0.31 2.86 -0.23 -1.27
H13 0.35 -1.81 -1.76 -0.56 -2.82 -7.68
H14 1.38 -1.88 -0.24 -1.41 0.12 -1.52

## NC(=O)CC(=S)c1ccc(N)cc1

Energy above the relaxed shape: 0.29 eV

atom x y z Fx Fy Fz
N1 -2.69 -1.52 2.14 0.00 0.01 -0.02
C2 -2.68 -0.68 1.08 -0.01 -0.01 -0.01
O3 -3.19 -0.95 0.00 0.00 0.00 0.03
C4 -2.01 0.66 1.35 -0.01 0.02 -0.02
C5 -0.52 0.51 1.58 -0.02 0.00 -0.07
S6 0.04 0.39 3.12 0.02 0.00 0.02
C7 0.34 0.43 0.40 0.11 -0.04 -0.23
C8 -0.20 0.26 -0.88 0.21 -0.24 -1.77
C9 0.58 0.13 -2.07 2.69 0.95 6.41
C10 2.01 0.21 -1.86 -1.38 -0.18 -1.04
N11 2.83 0.16 -2.97 0.18 0.01 0.09
C12 2.56 0.39 -0.58 -0.31 -0.02 -0.07
C13 1.74 0.49 0.52 0.06 0.00 -0.01
H14 -2.12 -1.32 2.94 0.00 0.00 0.00
H15 -3.01 -2.46 1.99 0.00 -0.01 0.01
H16 -2.21 1.30 0.49 0.00 -0.01 0.01
H17 -2.44 1.10 2.24 0.00 0.00 0.01
H18 -1.27 0.18 -1.02 -0.07 0.02 0.15
H19 0.18 0.00 -2.97 -1.54 -0.51 -3.41
H20 2.44 -0.26 -3.79 0.02 0.00 0.00
H21 3.78 -0.10 -2.81 0.06 0.00 -0.03
H22 3.63 0.46 -0.47 0.00 -0.01 -0.04
H23 2.17 0.62 1.50 -0.01 0.00 0.00

## CC#CCSC[N+](=O)[O-]

Energy above the relaxed shape: 0.36 eV

atom x y z Fx Fy Fz
C1 0.07 -2.50 1.94 -1.61 -0.89 -0.64
C2 0.27 -1.16 1.54 0.75 6.42 -2.24
C3 0.45 0.03 1.16 -0.86 -4.71 1.47
C4 0.60 1.40 0.72 1.25 0.27 -0.20
S5 -0.82 2.09 -0.16 -0.28 -0.18 -0.10
C6 -0.98 0.86 -1.47 1.03 -0.02 0.90
N7 0.02 1.12 -2.54 -1.70 0.58 -2.38
O8 -0.41 1.58 -3.62 0.41 -0.45 1.52
O9 1.17 0.84 -2.33 1.17 -0.23 0.56
H10 0.99 -2.99 1.95 1.44 -1.07 0.10
H11 -0.62 -3.04 1.25 0.45 0.35 0.38
H12 -0.36 -2.52 2.91 -0.34 -0.18 0.86
H13 0.74 2.06 1.59 -0.10 -0.04 -0.24
H14 1.51 1.52 0.07 -0.77 -0.14 0.55
H15 -0.77 -0.14 -1.08 -0.11 0.23 -0.08
H16 -1.95 0.95 -1.89 -0.73 0.07 -0.45

## CSCOC(=N)CB(O)O

Energy above the relaxed shape: 0.24 eV

atom x y z Fx Fy Fz
C1 2.40 -0.86 -1.22 1.26 -0.34 0.62
S2 2.19 0.75 -0.48 0.01 0.13 0.59
C3 0.77 1.30 -1.42 -0.37 0.17 1.31
O4 -0.44 0.66 -1.05 0.52 -0.36 -0.55
C5 -1.01 1.13 0.06 -1.07 0.21 1.52
N6 -0.70 2.27 0.56 0.04 -1.09 -0.63
C7 -1.98 0.07 0.62 0.98 0.87 -0.75
B8 -1.19 -1.11 1.34 0.65 -0.06 0.81
O9 -1.98 -2.09 1.88 0.97 -1.20 0.47
O10 0.17 -1.17 1.56 -0.87 0.51 -0.80
H11 3.23 -1.38 -0.67 -0.68 0.43 -0.30
H12 1.52 -1.47 -1.16 -0.70 -0.36 0.21
H13 2.71 -0.78 -2.23 0.20 0.10 -0.75
H14 0.64 2.35 -1.29 0.22 0.65 0.11
H15 0.96 1.07 -2.42 0.06 -0.47 -1.92
H16 -1.21 2.40 1.42 -0.17 0.08 0.11
H17 -2.55 -0.36 -0.20 0.00 0.03 -0.02
H18 -2.68 0.56 1.29 -0.08 -0.08 0.22
H19 -1.42 -2.80 2.29 -0.86 1.13 -0.59
H20 0.66 -0.46 1.10 -0.08 -0.35 0.36

## C=C[C@@H](CCO)OC(=O)CS(C)(=O)=O

Energy above the relaxed shape: 0.61 eV

atom x y z Fx Fy Fz
C1 -2.05 -3.07 0.85 0.18 2.89 -0.96
C2 -0.92 -2.43 1.26 -1.48 -2.07 0.57
C3 -0.73 -0.98 1.18 1.97 0.03 0.40
C4 -0.45 -0.29 2.50 -1.55 0.81 -0.56
C5 -0.03 1.17 2.34 1.07 -0.64 -0.72
O6 -0.92 1.83 1.46 0.82 0.64 -0.98
O7 0.52 -0.75 0.37 -0.46 -0.50 2.44
C8 0.35 -0.61 -0.89 -0.12 0.96 -1.95
O9 -0.68 -0.68 -1.52 -0.33 -0.31 0.01
C10 1.61 -0.13 -1.53 1.42 -1.79 -2.81
S11 1.59 1.61 -1.87 -1.42 -0.93 -0.23
C12 0.37 1.77 -3.14 0.88 1.96 -0.32
O13 1.05 2.22 -0.70 -0.39 0.81 1.13
O14 2.87 1.96 -2.33 1.23 0.48 -0.64
H15 -2.25 -4.10 0.94 0.02 -0.72 0.23
H16 -2.80 -2.43 0.30 0.67 -0.97 0.63
H17 -0.23 -3.05 1.84 0.29 0.45 -0.21
H18 -1.51 -0.51 0.66 -1.05 0.60 -0.74
H19 0.28 -0.83 3.04 0.86 -0.63 0.83
H20 -1.41 -0.28 3.05 0.39 -0.28 -0.09
H21 -0.02 1.65 3.32 -0.04 0.13 -0.07
H22 1.01 1.19 1.93 -0.83 0.15 0.43
H23 -0.37 2.16 0.69 -0.83 -0.45 1.07
H24 1.80 -0.66 -2.59 -0.53 1.14 2.32
H25 2.52 -0.30 -0.93 -0.28 0.13 0.02
H26 -0.55 1.34 -2.84 -0.69 -0.45 0.36
H27 0.77 1.32 -4.03 0.06 -0.21 -0.36
H28 0.26 2.88 -3.31 0.16 -1.24 0.24

## CC(C)c1cc(C#N)on1

Energy above the relaxed shape: 0.29 eV

atom x y z Fx Fy Fz
C1 1.44 -0.34 1.53 -0.21 -0.99 -1.67
C2 0.51 0.71 0.94 0.87 0.19 -1.06
C3 1.30 1.66 0.01 -1.89 1.17 0.10
C4 -0.64 0.10 0.21 1.22 -0.98 -1.68
C5 -0.58 -0.73 -0.98 0.90 -0.43 -0.13
C6 -1.88 -1.04 -1.23 1.39 1.58 1.85
C7 -2.47 -1.83 -2.18 -1.72 -2.26 -3.27
N8 -2.93 -2.47 -3.05 0.80 1.09 1.64
O9 -2.67 -0.43 -0.32 -0.23 0.10 0.24
N10 -1.86 0.28 0.56 -1.51 0.25 0.64
H11 0.88 -1.03 2.14 -0.05 -0.19 0.46
H12 1.89 -0.95 0.71 -0.35 0.48 0.58
H13 2.25 0.10 2.06 0.48 0.41 0.58
H14 0.10 1.29 1.73 -0.52 0.66 0.92
H15 0.63 2.46 -0.45 0.66 -1.03 0.60
H16 1.73 1.14 -0.81 0.49 -0.52 -0.59
H17 2.05 2.19 0.56 0.43 0.05 0.21
H18 0.29 -1.11 -1.54 -0.75 0.44 0.59